**Geometry of COC[C@H](CO)CP(C)C, C7H17O2P (computed, isolated molecules, Å, at the energy minimum)**

27
COC[C@H](CO)CP(C)C
H -0.600 -1.024 0.658
H 0.389 0.178 2.739
C 1.577 0.542 0.367
H -1.859 0.123 0.234
H 1.839 0.065 -0.583
O -0.400 0.730 2.754
H -2.176 -2.398 -2.701
H 3.194 -1.551 2.281
C -0.263 1.644 1.685
H -1.232 2.133 1.577
H 3.357 -1.364 0.520
H 0.045 1.759 -0.407
H 3.821 -0.031 1.603
H -1.582 -2.903 -1.119
P -0.704 -0.725 -1.735
C 0.122 0.982 0.362
H -2.895 -1.714 -1.228
H -2.680 0.704 -2.045
O 1.785 -0.376 1.431
C -0.827 -0.169 0.019
H 0.476 2.418 1.927
C -1.711 0.590 -2.533
C -1.966 -2.057 -1.687
H -1.869 0.341 -3.582
C 3.113 -0.852 1.455
H 2.230 1.413 0.507
H -1.182 1.542 -2.497

Rotational constants (GHz): 1.508, 0.624, 0.539